# Computed geometry (isolated molecules, Å, at the energy minimum)

28
C11H14N2O
H -1.5716 -0.2663 -2.5470
C 0.3161 -0.8000 0.4432
C 2.0688 2.3574 1.5799
C 1.0622 1.4496 1.2895
H -1.2585 0.5601 0.0010
H 1.8147 3.3410 1.9542
C 3.4112 2.0105 1.4137
H 0.5840 -1.8495 0.4474
H -3.1776 0.0008 -0.8845
C -3.9734 -1.9796 -1.0347
C -0.9297 -0.4731 0.0889
C -4.6661 -2.4487 -2.0690
H -5.4811 -3.1412 -1.9190
H 2.9586 -1.1589 0.3006
C 3.7139 0.7290 0.9539
N -2.3119 -0.9506 -2.4788
O -1.8841 -1.4121 -0.1524
C 1.3525 0.1698 0.8049
H 4.7486 0.4392 0.8224
H 4.1742 3.6605 2.3136
H -1.9356 -1.8526 -2.7409
H -4.2107 -2.2783 -0.0223
H 0.0340 1.7356 1.4661
C -2.8406 -1.0065 -1.1533
H 5.3129 2.5321 1.8880
N 4.4249 2.9435 1.6532
H -4.4361 -2.1405 -3.0785
C 2.7002 -0.1711 0.6599

Structure: C=C[C@H](N)O/C=C/c1ccc(N)cc1

26
C11H13NO
H -2.1604 0.4932 -1.5154
H -0.8744 -0.6397 0.2226
H -1.6908 -1.5908 3.2623
C -1.2568 0.6713 -2.0842
H 1.7929 -2.6488 3.0943
H -2.1126 0.8061 3.4682
H 1.9417 0.5836 0.3756
C 0.0226 -0.1542 -0.1369
C 1.1356 0.6000 -2.2635
H 1.1364 -1.6655 4.2313
O 1.2309 -0.4551 1.9389
C 1.0537 1.1358 -3.5421
C -1.3402 1.2005 -3.3660
C -0.0187 0.3756 -1.5046
C 1.0742 0.0119 0.6767
C 0.3141 -1.4606 2.4035
H 1.9582 1.2990 -4.1115
N 0.9298 -2.2427 3.4272
H 0.0970 -2.1137 1.5532
H -2.3086 1.4267 -3.7900
C -0.9567 -0.8642 2.9376
C -1.1858 0.4404 3.0518
H -0.4543 1.1664 2.7270
C -0.1841 1.4412 -4.0995
H 2.1024 0.3331 -1.8588
H -0.2464 1.8505 -5.0976

Structure: C=C[C@H](N)O/C=C/c1ccccc1

26
C9H13NO3
C 0.1704 2.0846 -0.9106
H -2.2982 -2.8907 0.1707
O -1.7290 3.5890 -1.3720
C 1.2403 -1.0659 0.3851
H 3.2648 -1.4529 -0.3252
H 3.1284 -3.8855 -0.4026
H -2.9827 -1.2739 0.3885
H -0.9704 3.1938 0.5686
C 2.2785 -3.2950 -0.0960
C -0.6710 3.2060 -0.4739
H 0.5078 2.0643 -1.9389
H -0.9072 5.3981 -0.6141
H 1.3775 -3.8214 0.1858
C 0.5024 1.1068 -0.0700
O 1.3247 0.0871 -0.4519
O -0.8583 -0.8094 2.2230
C -0.6492 4.4988 -1.1589
H -2.8743 -2.3630 1.7699
C 2.3532 -1.9679 -0.0533
C -1.0394 -1.4580 1.2102
H 0.0107 4.6298 -2.0079
H 1.3633 -0.7601 1.4264
N -0.0433 -1.6930 0.2992
H -0.2777 -2.1467 -0.5672
H 0.1570 1.0755 0.9585
C -2.3785 -2.0503 0.8566

Structure: C=C[C@H](NC(C)=O)O/C=C/[C@H]1CO1

27
C9H13NO4
N 0.2083 -0.4044 1.5067
H 0.3789 1.0323 -3.4394
C 0.4006 -1.5918 0.7139
H -0.1586 1.6683 2.9657
H -1.3123 0.6991 -3.1620
C -0.5896 2.4286 -2.1962
H 1.3962 2.4437 2.5763
H -1.7810 -1.0862 -1.6981
H 1.3269 -1.4362 0.1574
O 2.0996 0.6511 0.8487
C -0.2579 -3.8825 1.5099
H -0.1104 -4.7129 2.1841
C 0.5158 -2.8040 1.5888
H 1.3052 -2.7371 2.3270
O -0.8064 3.2603 -3.2361
H -0.6522 -0.3333 2.0214
H 0.0526 2.5290 1.4288
H 0.8944 0.2887 -1.0245
O -0.5704 2.8114 -1.0560
O -0.6913 -1.7886 -0.1660
C -0.8488 -0.8968 -1.1824
C 0.5473 1.9024 2.1712
C 1.0443 0.6753 1.4576
C -0.0314 0.0901 -1.5453
H -0.9262 4.1406 -2.8587
C -0.3906 1.0083 -2.6655
H -1.0429 -3.9551 0.7729

Structure: C=C[C@H](NC(C)=O)O/C=C/CC(=O)O

25
C8H13NO3
H -3.1531 -2.6067 -0.8159
H -2.4390 2.1831 2.6884
H -2.5959 -1.3787 0.4558
H -1.1527 0.1816 2.6964
C 1.8377 -0.1314 -1.6907
C -1.5290 -1.3974 -1.3558
H -1.4166 -1.8386 -2.3382
H 3.2267 -1.4712 -2.5825
C -0.8027 1.1789 2.9669
H 0.4124 2.7454 1.9675
N 0.8012 -0.8441 -1.1501
H -0.1258 1.0839 3.8139
O 1.6878 0.9778 -2.1671
H 3.2887 -1.4814 -0.8169
C -0.5356 -0.3198 -1.0461
C -2.4770 -1.8174 -0.5231
H 0.3757 1.8168 -0.2641
C -0.1277 1.3307 0.5629
H -0.5967 0.4900 -1.7760
C -0.1068 1.8111 1.8066
O -0.8053 0.1842 0.2484
H 0.9938 -1.7226 -0.7012
C 3.1642 -0.8468 -1.6922
H 3.9579 -0.1086 -1.7301
O -1.8823 1.9814 3.4433

Structure: C=C[C@H](NC(C)=O)O/C=C\CO

28
C9H15NO3
C 4.3200 0.9452 2.2537
C -0.6863 1.3958 -2.2301
H 0.2721 -1.9011 -0.4438
C -1.7730 2.0617 -2.6104
C -3.7320 -1.4240 0.1932
C -0.6979 0.1015 -1.4741
H 1.9242 0.1561 2.7044
C 2.2490 0.0654 1.6589
H -3.4250 -1.7823 1.1749
H 0.3026 1.7588 -2.4756
H -4.4328 -2.1389 -0.2260
O 3.6524 -0.1226 1.6262
C 1.5958 -1.1062 1.0125
H -0.5589 -0.7488 -2.1453
H 4.0199 1.0391 3.3027
H 1.9771 0.9904 1.1419
H 1.8447 -2.0900 1.3831
H 4.1137 1.8937 1.7474
H -4.2148 -0.4561 0.3099
C 0.7388 -1.0281 -0.0033
N -1.9366 -0.1241 -0.7918
O 0.4002 0.1711 -0.5713
H 5.3849 0.7380 2.2042
H -2.7669 1.7015 -2.3848
C -2.5140 -1.3616 -0.6927
H -1.6889 2.9798 -3.1720
O -2.0732 -2.3386 -1.2671
H -2.2952 0.6243 -0.2245

Structure: C=C[C@H](NC(C)=O)O/C=C\COC